Conformers of O=C(N[C@@H]1CCC[C@@H]1/C=C/c1c[nH]cn1)[C@]12CCCC[C@@H]1CC2 (computed, gas phase, atoms numbered as in the SMILES, hydrogens last, ±0.1 kcal/mol):

conformer  shape                                                                                                                                                          relative energy (kcal/mol)
1          O1-C2-N3-C4 8°; C2-N3-C4-C5 -178°; C7-C8-C9-C10 135°; C9-C10-C11-C12 -178°; O1-C2-C16-C17 119°; C2 on C16 axial; C23 on C16 equatorial; C22 on C21 equatorial  0.00
2          O1-C2-N3-C4 10°; C2-N3-C4-C5 -144°; C7-C8-C9-C10 137°; C9-C10-C11-C12 180°; O1-C2-C16-C17 130°; C2 on C16 axial; C23 on C16 equatorial; C22 on C21 equatorial  0.77
3          O1-C2-N3-C4 -7°; C2-N3-C4-C5 -70°; C7-C8-C9-C10 138°; C9-C10-C11-C12 178°; O1-C2-C16-C17 -46°; C2 on C16 axial; C23 on C16 equatorial; C22 on C21 equatorial   1.83
4          O1-C2-N3-C4 6°; C2-N3-C4-C5 -168°; C7-C8-C9-C10 -3°; C9-C10-C11-C12 -174°; O1-C2-C16-C17 -46°; C2 on C16 axial; C23 on C16 equatorial; C22 on C21 equatorial   1.87
5          O1-C2-N3-C4 -1°; C2-N3-C4-C5 -79°; C7-C8-C9-C10 138°; C9-C10-C11-C12 14°; O1-C2-C16-C17 132°; C2 on C16 axial; C23 on C16 equatorial; C22 on C21 equatorial    2.22